# Computed enthalpies of isomers (isolated molecules, 298.15 K)

## C5H6N2O (±0.4 kcal/mol)

| isomer | enthalpy above the lowest of these (kcal/mol) |
| --- | --- |
| C1Cc2nnoc2C1 | 44.6 |
| N#CCCOCC#N | 24.1 |
| C=Cc1cc(O)n[nH]1 | 19.4 |
| Nc1ccc(C=O)[nH]1 | 0.0 |

## C12H22O5S (±0.3 kcal/mol)

| isomer | enthalpy above the lowest of these (kcal/mol) |
| --- | --- |
| CC(C)[C@@H]1C[C@H](C=O)CO[C@@]1(CCO)S(C)(=O)=O | 2.9 |
| CC(C)[C@@H]1C[C@H](C=O)CO[C@]1(CCO)S(C)(=O)=O | 2.8 |
| CC(C)[C@@H]1C[C@@H](C=O)CO[C@@]1(CCO)S(C)(=O)=O | 2.8 |
| CC(C)[C@@H]1C[C@@H](C=O)CO[C@]1(CCO)S(C)(=O)=O | 0.0 |

## C14H13FO (±0.3 kcal/mol)

| isomer | enthalpy above the lowest of these (kcal/mol) |
| --- | --- |
| Fc1ccc([C@H]2C=C[C@@H]([C@@H]3CO3)C=C2)cc1 | 0.0 |
| Fc1ccc([C@H]2C=C[C@H]([C@@H]3CO3)C=C2)cc1 | 0.0 |

## C10H18O2S (±0.2 kcal/mol)

| isomer | enthalpy above the lowest of these (kcal/mol) |
| --- | --- |
| C=C(CO/C=C\[S@@](C)=O)C(C)(C)C | 2.1 |
| C=C(CO/C=C/[S@@](C)=O)C(C)(C)C | 0.0 |

## C17H16N2O (±0.3 kcal/mol)

| isomer | enthalpy above the lowest of these (kcal/mol) |
| --- | --- |
| C#Cc1cccc(/C=N\c2cccc(CO)c2)c1CN | 3.2 |
| C#Cc1cccc(/C=N/c2cccc(CO)c2)c1CN | 0.0 |

## C8H13NO2 (±0.5 kcal/mol)

| isomer | enthalpy above the lowest of these (kcal/mol) |
| --- | --- |
| CC(C)C1=CCC[C@@H]1[N+](=O)[O-] | 62.1 |
| C/N=C(\CC(=O)OC)C1CC1 | 27.9 |
| C=C(CO/C=C/CC)C(N)=O | 20.1 |
| CC[C@@H]1NC(=O)[C@H]1CC(C)=O | 0.0 |

## C12H14O4 (±0.7 kcal/mol)

| isomer | enthalpy above the lowest of these (kcal/mol) |
| --- | --- |
| CO/C=C/C(=O)OCc1ccc(OC)cc1 | 16.3 |
| COC(=O)/C=C/[C@@H](O)c1ccc(OC)cc1 | 11.4 |
| O=C(/C=C/Oc1ccccc1)OCCCO | 8.7 |
| COc1ccc([C@@H](O)/C=C\CC(=O)O)cc1 | 2.6 |
| COc1ccc(/C=C/[C@@H](O)OC(C)=O)cc1 | 0.0 |

## C13H18N2O4S3 (±0.3 kcal/mol)

| isomer | enthalpy above the lowest of these (kcal/mol) |
| --- | --- |
| COc1ccc(/C(S)=N/O)c(S(=O)(=O)N[C@@H]2CCCCS2)c1 | 0.2 |
| COc1ccc(/C(S)=N\O)c(S(=O)(=O)N[C@@H]2CCCCS2)c1 | 0.0 |